Bond strengths (calculated, isolated molecules, 298.15 K, from a machine-learned potential, ±0.5 kcal/mol):

**CC(=S)OCC(N)=O**

bond: radicals formed, bond dissociation enthalpy (kcal/mol)
- C-C: [CH3] (methyl radical) + NC(=O)CO[C]=S, 90.7
- C-O: C[C]=S + NC(=O)C[O], 93.1
- C-O: CC([O])=S + [CH2]C(N)=O, 59.7
- C-C: [CH2]OC(C)=S + N[C]=O, 85.5
- C-N: CC(=S)OC[C]=O + [NH2] (amino radical), 100.2
- C-H: [CH2]C(=S)OCC(N)=O + [H] (hydrogen atom), 91.3
- C-H: CC(=S)O[CH]C(N)=O + [H] (hydrogen atom), 93.2
- N-H: CC(=S)OCC([NH])=O + [H] (hydrogen atom), 112.4

**CC(=S)OCC1CCC1**

- C-C: [CH3] (methyl radical) + S=[C]OCC1CCC1, 89.9
- C-O: C[C]=S + [O]CC1CCC1, 95.2
- C-O: CC([O])=S + [CH2]C1CCC1, 64.1
- C-C: [CH2]OC(C)=S + [CH]1CCC1, 90.7
- C-H: [CH2]C(=S)OCC1CCC1 + [H] (hydrogen atom), 91.5
- C-H: CC(=S)O[CH]C1CCC1 + [H] (hydrogen atom), 96.5
- C-H: CC(=S)OC[C]1CCC1 + [H] (hydrogen atom), 99.1
- C-H: CC(=S)OCC1[CH]CC1 + [H] (hydrogen atom), 100.4
- C-H: CC(=S)OCC1C[CH]C1 + [H] (hydrogen atom), 100.1

**CC(=S)OCC1CO1**

- C-C: [CH3] (methyl radical) + S=[C]OCC1CO1, 90.8
- C-O: C[C]=S + [O]CC1CO1, 95.6
- C-O: CC([O])=S + [CH2]C1CO1, 61.1
- C-C: [CH2]OC(C)=S + [CH]1CO1, 94.8
- C-H: [CH2]C(=S)OCC1CO1 + [H] (hydrogen atom), 91.6
- C-H: CC(=S)O[CH]C1CO1 + [H] (hydrogen atom), 96.1
- C-H: CC(=S)OC[C]1CO1 + [H] (hydrogen atom), 103.5
- C-H: CC(=S)OCC1[CH]O1 + [H] (hydrogen atom), 103.8

**CC(=S)OCCC#N**

- C-C: [CH3] (methyl radical) + N#CCCO[C]=S, 91.4
- C-O: C[C]=S + N#CCC[O], 95.0
- C-O: CC([O])=S + [CH2]CC#N, 64.2
- C-C: [CH2]OC(C)=S + [CH2]C#N, 81.7
- C-C: [CH2]COC(C)=S + [C]#N, 120.0
- C-H: [CH2]C(=S)OCCC#N + [H] (hydrogen atom), 91.4
- C-H: CC(=S)O[CH]CC#N + [H] (hydrogen atom), 99.2
- C-H: CC(=S)OC[CH]C#N + [H] (hydrogen atom), 93.9